Enthalpies of isomers, calculated (gas phase, 298.15 K, from a machine-learned potential, ±0.01 eV):

C11H12O4S

| isomer | enthalpy above the lowest of these (eV) |
| --- | --- |
| CS(=O)(=O)COC(=O)/C=C/c1ccccc1 | 0.000 |
| CS(=O)(=O)COC(=O)/C=C\c1ccccc1 | 0.167 |

C8H16O3Si

| isomer | enthalpy above the lowest of these (eV) |
| --- | --- |
| CC(=O)OCO/C=C/[Si](C)(C)C | 0.000 |
| CC(=O)OCO/C=C\[Si](C)(C)C | 0.001 |